## Calculated reaction enthalpies from bond strengths (gas phase, 298.15 K, bond dissociation enthalpies in kcal/mol, machine-learned potential, ±0.5 kcal/mol)

CC(C)c1ccncc1N(C)C + chloromethane, CCl -> Cc1ccncc1N(C)C + CC(C)Cl; broken C-C in CC(C)c1ccncc1N(C)C 97.4, C-Cl in chloromethane, CCl 83.6; formed C-C in Cc1ccncc1N(C)C 100.9, C-Cl in CC(C)Cl 85.3; ΔH 181.0 - 186.2 = -5.2 kcal/mol

CSc1cc(F)ccn1 + hydrogen chloride, Cl -> CSc1cc(Cl)ccn1 + hydrogen fluoride, F; broken C-F in CSc1cc(F)ccn1 126.2, Cl-H in hydrogen chloride, Cl 103.0; formed C-Cl in CSc1cc(Cl)ccn1 96.1, F-H in hydrogen fluoride, F 136.3; ΔH 229.2 - 232.4 = -3.2 kcal/mol